Conformers of N[C@]1(O)CC[C@H]2CC[C@H]21 (computed, gas phase, atoms numbered as in the SMILES, hydrogens last, ±0.1 kcal/mol):

conformer	shape	ΔE (kcal/mol)
1	H10-N1-C2-O3 59°; N1-C2-O3-H12 173°	0.00
2	H10-N1-C2-O3 163°; N1-C2-O3-H12 -37°	0.70
3	H10-N1-C2-O3 -71°; N1-C2-O3-H12 66°	2.97
4	H10-N1-C2-O3 -63°; N1-C2-O3-H12 -172°	3.93
5	H10-N1-C2-O3 -171°; N1-C2-O3-H12 -170°	4.23